# Reaction energies, calculated (isolated molecules, 298.15 K, ±3 kJ/mol)

reaction: type | heat of reaction (kJ/mol) | Gibbs energy of reaction (kJ/mol)
- COS(=O)(=O)OCN + O -> CO + NCOS(=O)(=O)O: hydrolysis of the sulfonate or sulfate | 14 | 14
- COS(=O)(=O)OCO + ClCl -> O=S(=O)(OCO)OCCl + Cl: chlorination of a saturated carbon | -104 | -103
- COS(=O)(=O)OCOc1ccccc1 + O[N+](=O)[O-] -> COS(=O)(=O)OCOc1ccc([N+](=O)[O-])cc1 + O: nitration of the aromatic ring with nitric acid | -117 | -112
- COS(=O)(=O)OCP(C)C + ClCl -> COS(=O)(=O)OCP(C)CCl + Cl: chlorination of a saturated carbon | -104 | -101
- COS(=O)(=O)OCS(C)(=O)=O + O -> COS(=O)(=O)O + CS(=O)(=O)CO: hydrolysis of the sulfonate or sulfate | -1 | -10
- COS(=O)(=O)OCSC + O -> CO + CSCOS(=O)(=O)O: hydrolysis of the sulfonate or sulfate | 13 | 11
- COS(=O)(=O)OC[N+](=O)[O-] + 3 [H][H] -> COS(=O)(=O)OCN + 2 O: reduction of the nitro group with hydrogen | -473 | -463
- COS(=O)(=O)OCc1ccc(C)cc1 + C -> COS(=O)(=O)OC + Cc1ccc(C)cc1: exchange of groups with methane | 23 | 11